**Proton affinities (computed, gas phase, 298.15 K, from a machine-learned potential, ±0.5 kcal/mol)**

N#CC1CCN(c2ccccc2)CC1

ion formed: atom | proton affinity (kcal/mol)
- N#CC1CC[NH+](c2ccccc2)CC1: N | 224.0
- [NH+]#CC1CCN(c2ccccc2)CC1: N | 193.6

CN(C[N+](=O)[O-])C(=O)CCl

- CN(C[N+](=O)[O-])C(=[OH+])CCl: O | 201.6

CC(=O)NC=CC=O

- CC(=O)NC=CC=[OH+]: O | 208.1
- CC(=[OH+])NC=CC=O: O | 206.2

COC1CCCC(Cl)O1

- C[OH+]C1CCCC(Cl)O1: O | 199.3

CCc1ccc(OC(C)=O)s1

- CCc1ccc(OC(C)=[OH+])s1: O | 199.7

CCOCN1CC1Br

- CCOC[NH+]1CC1Br: N | 217.0
- CC[OH+]CN1CC1Br: O | 196.5

O=Cc1csc(O)n1

- O=Cc1csc(O)[nH+]1: N | 209.7
- Oc1nc(C=[OH+])cs1: O | 202.5
- O=Cc1csc([OH2+])n1: O | 157.9

O=Cc1cccc(C(F)(F)F)n1

- O=Cc1cccc(C(F)(F)F)[nH+]1: N | 207.7
- [OH+]=Cc1cccc(C(F)(F)F)n1: O | 193.1

CNS(=O)(=O)CS

- CNS(=O)(=[OH+])CS: O | 191.1
- CNS(=O)(=O)C[SH2+]: S | 183.5

CCOC(=O)Cc1ccccc1

- CCOC(=[OH+])Cc1ccccc1: O | 207.4
- CC[OH+]C(=O)Cc1ccccc1: O | 189.1

CC(C)(CS)[N+](=O)[O-]

- CC(C)(C[SH2+])[N+](=O)[O-]: S | 187.1

N#Cc1cnoc1

- N#Cc1c[nH+]oc1: N | 186.7
- [NH+]#Cc1cnoc1: N | 182.9